## Computed geometry and vibrations (gas phase, Å, at the energy minimum)

### C[S@](=O)C[P@@H]Br, C2H6BrOPS

Harmonic vibrations (cm^-1): 46, 86, 150, 206, 242, 292, 330, 393, 445, 589, 686, 706, 771, 822, 900, 950, 969, 1093, 1125, 1219, 1337, 1409, 1448, 1471, 2402, 3049, 3051, 3119, 3156, 3164
Zero-point energy: 213 kJ/mol
Entropy at 298.15 K (vibrations below 60 cm^-1 counted as 60): 387.6 J/(mol K)
Rotational constants (GHz): 2.991, 0.793, 0.698

12
C[S@](=O)C[P@@H]Br
H -1.04 1.92 -0.86
H -1.77 0.47 -0.16
Br -0.79 -0.16 2.65
H 1.01 -2.12 -1.01
C 0.36 -1.46 -0.44
O 1.63 0.71 -1.21
P -0.18 1.56 1.36
H -0.63 -1.89 -0.36
H 1.15 1.14 1.13
H 0.79 -1.28 0.54
C -0.83 1.02 -0.28
S 0.29 0.08 -1.36

### C[S@](=O)C[P@H]C(F)F, C3H7F2OPS

Harmonic vibrations (cm^-1): 48, 63, 100, 157, 187, 218, 277, 316, 338, 351, 448, 550, 595, 685, 697, 746, 783, 856, 924, 952, 973, 1086, 1103, 1112, 1133, 1213, 1314, 1334, 1398, 1429, 1455, 1474, 2423, 3046, 3060, 3120, 3142, 3153, 3160
Zero-point energy: 272 kJ/mol
Entropy at 298.15 K (vibrations below 60 cm^-1 counted as 60): 414.2 J/(mol K)
Rotational constants (GHz): 2.621, 0.803, 0.764

15
C[S@](=O)C[P@H]C(F)F
H -0.85 0.97 2.68
H -1.39 -0.32 -0.69
C -0.91 1.39 1.67
F 1.65 -1.75 -1.96
C 0.61 -0.66 0.75
H -1.07 2.47 1.72
C 0.50 -1.02 -2.03
O 0.49 1.68 -0.54
F -0.20 -1.45 -3.12
H 0.75 0.02 -2.16
H 0.37 -1.02 1.74
H -1.71 0.93 1.10
H 1.62 -0.98 0.51
P -0.52 -1.42 -0.51
S 0.66 1.16 0.84

### C[S@](=O)C[P@@H]C(F)F, C3H7F2OPS

Harmonic vibrations (cm^-1): 51, 68, 102, 161, 177, 216, 287, 319, 351, 373, 447, 544, 617, 669, 691, 743, 805, 860, 918, 952, 968, 1076, 1088, 1108, 1113, 1198, 1333, 1334, 1387, 1428, 1457, 1474, 2418, 3044, 3064, 3133, 3142, 3151, 3160
Zero-point energy: 272 kJ/mol
Entropy at 298.15 K (vibrations below 60 cm^-1 counted as 60): 412.4 J/(mol K)
Rotational constants (GHz): 2.756, 0.825, 0.771

15
C[S@](=O)C[P@@H]C(F)F
H 1.47 1.04 0.41
C 0.27 -0.89 2.07
H -0.68 1.32 1.99
C -0.78 0.09 -2.32
P -0.79 0.27 1.06
O 0.67 -1.56 -0.87
H -0.81 -0.63 -3.14
H 0.48 -1.82 1.55
H -0.78 1.10 -2.72
S 0.77 -0.21 -1.47
H -1.61 -0.08 -1.64
C 0.51 0.93 -0.09
H 0.20 1.90 -0.48
F 1.46 -0.32 2.43
F -0.41 -1.15 3.22

### C[S@](=O)C[P@H]C=O, C3H7O2PS

Harmonic vibrations (cm^-1): 76, 81, 130, 174, 208, 236, 299, 335, 405, 450, 593, 656, 688, 695, 768, 811, 897, 946, 952, 980, 1103, 1123, 1211, 1332, 1371, 1420, 1455, 1473, 1723, 2431, 2948, 3045, 3063, 3130, 3150, 3159
Zero-point energy: 260 kJ/mol
Entropy at 298.15 K (vibrations below 60 cm^-1 counted as 60): 391.1 J/(mol K)
Rotational constants (GHz): 3.028, 1.330, 1.117

14
C[S@](=O)C[P@H]C=O
C -0.32 -2.25 -0.86
S 0.05 1.12 -0.77
H -1.36 -2.62 -0.86
H -1.14 2.71 0.48
H -0.90 -0.94 1.11
O -1.17 0.39 -1.20
H 0.51 2.48 1.13
O 0.40 -2.38 -1.82
C 1.17 -0.11 -0.02
C -0.38 1.98 0.74
H 1.78 -0.51 -0.83
H -0.78 1.28 1.47
H 1.82 0.41 0.69
P 0.32 -1.55 0.73

### C[S@](=O)C[P@@H]C=O, C3H7O2PS

Harmonic vibrations (cm^-1): 63, 93, 152, 164, 212, 241, 300, 331, 420, 460, 592, 645, 680, 715, 752, 805, 868, 950, 967, 972, 1100, 1134, 1224, 1334, 1379, 1417, 1446, 1474, 1713, 2420, 2909, 3049, 3057, 3126, 3156, 3162
Zero-point energy: 260 kJ/mol
Entropy at 298.15 K (vibrations below 60 cm^-1 counted as 60): 390.7 J/(mol K)
Rotational constants (GHz): 2.886, 1.298, 1.066

14
C[S@](=O)C[P@@H]C=O
H 0.39 -0.21 1.97
C -1.40 0.22 -0.25
H 1.28 -0.70 0.50
H -1.38 0.95 0.56
P -0.35 0.83 -1.62
O 0.77 2.18 0.46
C 0.95 1.71 -0.64
H -2.43 0.11 -0.60
H 1.91 1.86 -1.17
S -0.98 -1.42 0.42
C 0.55 -1.00 1.24
O -0.61 -2.28 -0.73
H 0.89 -1.91 1.73
H 0.42 -0.33 -1.88

### C[S@](=O)C[P@H]Cl, C2H6ClOPS

Harmonic vibrations (cm^-1): 44, 89, 153, 213, 222, 300, 367, 376, 511, 615, 697, 713, 762, 883, 922, 952, 968, 1096, 1140, 1186, 1332, 1397, 1453, 1475, 2413, 3030, 3042, 3114, 3149, 3157
Zero-point energy: 214 kJ/mol
Entropy at 298.15 K (vibrations below 60 cm^-1 counted as 60): 379.0 J/(mol K)
Rotational constants (GHz): 3.628, 1.039, 0.992

12
C[S@](=O)C[P@H]Cl
H -1.41 -0.77 -1.71
C -0.25 0.87 0.29
P 0.84 1.92 1.34
H 1.52 0.83 1.93
S 0.60 -0.56 -0.43
H -1.52 -1.59 -0.11
C -0.89 -1.39 -0.98
O 1.12 -1.34 0.72
H -0.58 -2.33 -1.44
Cl 2.29 2.41 -0.03
H -0.68 1.47 -0.51
H -1.04 0.49 0.94